Conformers (calculated, isolated molecules, atoms numbered as in the SMILES, hydrogens last, machine-learned potential, ±0.4 kJ/mol)

C(=N/[C@]12CCCCCC[C@H]1CCCC2)/c1ccnnn1:

| conformer | shape | energy above the lowest (kJ/mol) |
| --- | --- | --- |
| 1 | C1-N2-C3-C4 -85°; N2-C1-C15-C16 -117°; N2 on C3 axial; C4 on C3 equatorial; C9 on C10 axial | 0.00 |
| 2 | C1-N2-C3-C4 -85°; N2-C1-C15-C16 79°; N2 on C3 axial; C4 on C3 equatorial; C9 on C10 axial | 2.95 |
| 3 | C1-N2-C3-C4 -39°; N2-C1-C15-C16 -78°; N2 on C3 axial; C4 on C3 equatorial; C9 on C10 axial | 3.52 |

C(=N\[C@]12CCCCCC[C@@H]1CCCC2)/c1ccnnn1:

| conformer | shape | energy above the lowest (kJ/mol) |
| --- | --- | --- |
| 1 | C1-N2-C3-C4 -59°; N2-C1-C15-C16 2°; N2 on C3 axial; C4 on C3 equatorial; C9 on C10 equatorial | 0.00 |
| 2 | C1-N2-C3-C4 -55°; N2-C1-C15-C16 -2°; N2 on C3 axial; C4 on C3 equatorial; C9 on C10 equatorial | 9.75 |
| 3 | C1-N2-C3-C4 135°; N2-C1-C15-C16 2°; N2 on C3 axial; C4 on C3 equatorial; C9 on C10 equatorial | 14.64 |
| 4 | C1-N2-C3-C4 -45°; N2-C1-C15-C16 -3°; N2 on C3 axial; C4 on C3 equatorial; C9 on C10 equatorial | 21.94 |
| 5 | C1-N2-C3-C4 -54°; N2-C1-C15-C16 -174°; N2 on C3 axial; C4 on C3 equatorial; C9 on C10 equatorial | 23.77 |

C(=N/[C@]12CCCN[C@H]1CCC2)/c1cnc2ccccc2n1:

| conformer | shape | energy above the lowest (kJ/mol) |
| --- | --- | --- |
| 1 | C1-N2-C3-C4 -71°; N2-C1-C12-C13 -171°; N2 on C3 equatorial; C11 on C3 axial; C9 on C8 equatorial | 0.00 |
| 2 | C1-N2-C3-C4 -75°; N2-C1-C12-C13 -161°; N2 on C3 equatorial; C11 on C3 axial; C9 on C8 equatorial | 0.10 |
| 3 | C1-N2-C3-C4 -72°; N2-C1-C12-C13 -172° | 15.54 |
| 4 | C1-N2-C3-C4 -32°; N2-C1-C12-C13 -67°; N2 on C3 axial; C11 on C3 equatorial; C9 on C8 axial | 16.48 |
| 5 | C1-N2-C3-C4 -51°; N2-C1-C12-C13 148° | 18.47 |